# Conformers (calculated, isolated molecules, atoms numbered as in the SMILES, hydrogens last, ±0.1 kcal/mol)

## C(=C/[C@H]1C[C@@H]2CCCN[C@@H]2C1)/Sc1nnn[nH]1

{"conformer": "1", "shape": "C1-C2-C3-C4 133°; C2-C1-S12-C13 -170°; C1-S12-C13-N14 0°; C4 on C5 axial; C11 on C10 equatorial", "energy_above_the_lowest_kcal_per_mol": 0.00}
{"conformer": "2", "shape": "C1-C2-C3-C4 120°; C2-C1-S12-C13 172°; C1-S12-C13-N14 -6°; C4 on C5 axial; C11 on C10 equatorial", "energy_above_the_lowest_kcal_per_mol": 0.08}
{"conformer": "3", "shape": "C1-C2-C3-C4 124°; C2-C1-S12-C13 -178°; C1-S12-C13-N14 -3°; C4 on C5 axial; C11 on C10 equatorial", "energy_above_the_lowest_kcal_per_mol": 1.99}

## C(=C/[C@@H]1C[C@@H]2CCNC[C@@H]2C1)/C1CC1

{"conformer": "1", "shape": "C1-C2-C3-C4 -122°; C2-C1-C12-C13 144°; C4 on C5 axial; C11 on C10 equatorial", "energy_above_the_lowest_kcal_per_mol": 0.00}
{"conformer": "2", "shape": "C1-C2-C3-C4 -125°; C2-C1-C12-C13 147°; C4 on C5 axial; C11 on C10 equatorial", "energy_above_the_lowest_kcal_per_mol": 0.01}
{"conformer": "3", "shape": "C1-C2-C3-C4 -123°; C2-C1-C12-C13 -124°; C4 on C5 axial; C11 on C10 equatorial", "energy_above_the_lowest_kcal_per_mol": 1.49}
{"conformer": "4", "shape": "C1-C2-C3-C4 -117°; C2-C1-C12-C13 74°; C4 on C5 axial; C11 on C10 equatorial", "energy_above_the_lowest_kcal_per_mol": 1.86}
{"conformer": "5", "shape": "C1-C2-C3-C4 -126°; C2-C1-C12-C13 130°; C4 on C5 equatorial; C11 on C10 axial", "energy_above_the_lowest_kcal_per_mol": 2.15}